Enthalpies of isomers, calculated (gas phase, 298.15 K, ±1.3 kJ/mol)

C15H27N3OS2

isomer: ΔH relative to the lowest isomer listed (kJ/mol)
O=C(N[C@@H]1CCC[C@H]2SCCC[C@@H]2CC1)N[C@H]1NCCS1: 0.0
O=C(N[C@@H]1CCC[C@@H]2SCCC[C@H]2CC1)N[C@H]1NCCS1: 2.5
O=C(N[C@@H]1CCC[C@H]2SCCC[C@@H]2CC1)N[C@@H]1NCCS1: 3.6
O=C(N[C@@H]1CCC[C@@H]2SCCC[C@@H]2CC1)N[C@@H]1NCCS1: 6.3

C10H10

C=C/C=C/c1ccccc1: 0.0
C1=C(c2ccccc2)CC1: 40.2
CC#CCc1ccccc1: 66.9
C#C/C=C/C=C/C=C/C=C: 247.8
C=C(C#CC)/C=C/C#CC: 297.1

C13H17NO2

COC(=O)c1cccc(/C=C/CN(C)C)c1: 0.0
COC(=O)c1cccc(/C=C\CN(C)C)c1: 7.8

C13H22O3S

C1C[C@@H](C[C@H]2CCOCO2)C[C@@H]2OCS[C@@H]2C1: 0.0
C1C[C@@H](C[C@@H]2CCOCO2)C[C@H]2OCS[C@@H]2C1: 0.9
C1C[C@@H](C[C@@H]2CCOCO2)C[C@@H]2OCS[C@H]2C1: 5.6

C15H15BrN2O2

C#CCC[C@@H](C)c1c(Br)cc(CO)c(C#N)c1/C=N/O: 0.0
C#CCC[C@@H](C)c1c(Br)cc(CO)c(C#N)c1/C=N\O: 0.8

C19H26O4

Cc1cccc(CO)c1[C@@H](CO)C(=O)[C@@H]1CCO[C@@H]2CCC[C@@H]21: 0.0
Cc1cccc(CO)c1[C@@H](CO)C(=O)[C@@H]1CCO[C@H]2CCC[C@H]21: 5.1
Cc1cccc(CO)c1[C@@H](CO)C(=O)[C@@H]1CCO[C@@H]2CCC[C@H]21: 9.6
Cc1cccc(CO)c1[C@@H](CO)C(=O)[C@@H]1CCO[C@H]2CCC[C@@H]21: 16.7